Geometry, calculated (gas phase, Å, at the energy minimum)

C[S@](=O)/C=N\CC#N, C4H6N2OS

14
C4H6N2OS
C 1.57 0.55 -1.19
S -0.19 0.44 -1.56
O -0.88 1.51 -0.82
C -0.42 -1.15 -0.70
N -0.96 -1.41 0.41
C -1.37 -0.33 1.32
C -0.19 0.26 1.95
N 0.77 0.70 2.41
H 1.71 0.63 -0.12
H 1.92 1.44 -1.69
H 2.07 -0.33 -1.60
H -0.11 -1.98 -1.33
H -1.99 -0.79 2.10
H -1.93 0.46 0.82

Rotational constants (GHz): 2.516, 1.438, 1.236

CC(=O)N[C@H]1N[C@H]1CN, C5H11N3O

20
C5H11N3O
C 2.78 -0.80 1.18
C 2.04 0.38 0.60
O 2.57 1.47 0.47
N 0.75 0.14 0.27
C -0.06 1.14 -0.33
N -0.64 0.86 -1.65
C -1.52 0.99 -0.47
C -2.27 -0.26 -0.07
N -1.51 -1.46 -0.39
H 3.67 -0.98 0.58
H 2.18 -1.70 1.22
H 3.11 -0.54 2.19
H 0.35 -0.79 0.31
H 0.35 2.12 -0.16
H -0.66 1.70 -2.21
H -2.10 1.90 -0.38
H -3.25 -0.23 -0.56
H -2.45 -0.23 1.01
H -2.07 -2.28 -0.22
H -1.28 -1.44 -1.38

Rotational constants (GHz): 3.003, 0.999, 0.822

CC(=O)N[C@H]1N[C@@H]1CN, C5H11N3O

20
C5H11N3O
C 2.18 -2.71 0.69
C 1.25 -1.54 0.83
O 0.66 -1.29 1.87
N 1.14 -0.74 -0.26
C 0.33 0.43 -0.25
N 0.11 1.00 -1.56
C -1.03 0.41 -0.83
C -2.12 1.32 -0.32
N -1.56 2.52 0.29
H 3.13 -2.47 1.18
H 1.75 -3.57 1.20
H 2.39 -2.97 -0.35
H 1.62 -0.96 -1.12
H 0.52 1.09 0.58
H 0.06 2.01 -1.45
H -1.36 -0.52 -1.25
H -2.75 0.74 0.36
H -2.74 1.62 -1.16
H -1.32 2.36 1.25
H -2.25 3.26 0.29

Rotational constants (GHz): 3.704, 0.836, 0.749